Calculated positions (Å) and forces (kJ/mol/Å, ±0.9), a distorted molecule. Atoms in the order of the SMILES, hydrogens last

O=C(O)[C@@H](F)Nc1ccncc1

Energy above the relaxed shape: 105.7 kJ/mol

atom x y z Fx Fy Fz
O1 -0.518 1.678 2.961 106.7 -430.4 96.0
C2 -0.264 0.436 2.947 -90.1 286.1 -8.4
O3 0.051 -0.407 3.977 -77.8 324.5 62.8
C4 -0.337 -0.321 1.648 131.1 -177.6 8.1
F5 -1.561 -1.052 1.668 88.2 45.3 -5.3
N6 -0.201 0.545 0.595 -69.8 195.5 17.8
C7 -0.019 0.206 -0.688 115.3 -48.5 -302.3
C8 0.186 -1.074 -1.098 -24.8 -286.8 -41.9
C9 0.403 -1.496 -2.442 -34.2 189.7 98.2
N10 0.478 -0.626 -3.421 -11.8 151.2 -34.1
C11 0.323 0.686 -3.038 117.3 101.5 -319.2
C12 0.129 1.122 -1.778 -89.2 114.2 264.6
H13 -0.040 0.219 4.773 31.8 -144.1 -116.0
H14 0.540 -1.051 1.594 -146.4 37.1 21.7
H15 -0.444 1.512 0.728 -19.7 -0.9 52.4
H16 0.048 -1.886 -0.412 5.0 -25.7 43.9
H17 0.480 -2.510 -2.751 8.9 -75.4 30.4
H18 0.495 1.529 -3.885 -58.1 -221.5 188.8
H19 0.010 2.183 -1.513 17.6 -33.9 -57.2